Relaxed molecules: calculated positions (nm); atoms in the order of the SMILES, hydrogens last

atom x y z
O1 -0.3331 0.1141 0.0091
N2 -0.1975 0.1162 -0.0268
C3 -0.1334 0.0182 0.0256
C4 -0.2014 -0.0843 0.1123
F5 -0.1122 -0.1387 0.2029
C6 0.0104 0.0085 -0.0060
C7 0.0842 0.1244 -0.0313
C8 0.2185 0.1169 -0.0654
C9 0.2776 -0.0079 -0.0741
F10 0.4074 -0.0159 -0.1067
C11 0.2078 -0.1246 -0.0494
C12 0.0736 -0.1157 -0.0147
H13 -0.3667 0.1921 -0.0353
H14 -0.2418 -0.1654 0.0515
H15 -0.2824 -0.0380 0.1677
H16 0.0357 0.2205 -0.0236
H17 0.2771 0.2055 -0.0845
H18 0.2580 -0.2199 -0.0570
H19 0.0183 -0.2062 0.0054

SMILES: O/N=C(\CF)c1ccc(F)cc1


atom x y z
C1 -0.2098 0.1393 -0.3616
O2 -0.1018 0.1983 -0.2911
C3 -0.0567 0.1337 -0.1816
C4 0.0494 0.1956 -0.1142
C5 0.1029 0.1372 -0.0015
C6 0.0523 0.0156 0.0470
C7 0.1133 -0.0432 0.1677
O8 0.2061 0.0136 0.2241
C9 0.0583 -0.1745 0.2191
C10 0.1195 -0.2379 0.3439
O11 0.0754 -0.3415 0.3855
O12 0.2210 -0.1752 0.4021
C13 -0.0533 -0.0450 -0.0208
C14 -0.1083 0.0131 -0.1346
H15 -0.1827 0.0406 -0.3990
H16 -0.2982 0.1318 -0.2982
H17 -0.2303 0.2055 -0.4450
H18 0.0874 0.2891 -0.1526
H19 0.1846 0.1841 0.0513
H20 0.0652 -0.2492 0.1399
H21 -0.0483 -0.1632 0.2393
H22 0.2389 -0.0930 0.3515
H23 -0.0945 -0.1385 0.0140
H24 -0.1899 -0.0362 -0.1850

SMILES: COc1ccc(C(=O)CC(=O)O)cc1


atom x y z
C1 0.0902 0.0579 0.4071
C2 0.1507 -0.0505 0.3594
C3 0.1188 -0.1147 0.2286
O4 0.0139 -0.0470 0.1642
C5 -0.0146 -0.1038 0.0376
C6 -0.1354 -0.0369 -0.0183
C7 -0.1431 0.0272 -0.1354
C8 -0.0355 0.0482 -0.2336
C9 -0.0708 0.0451 -0.3805
C10 -0.0376 0.1754 -0.3149
H11 0.0116 0.1066 0.3513
H12 0.1185 0.0993 0.5027
H13 0.2295 -0.0986 0.4162
H14 0.2085 -0.1151 0.1649
H15 0.0915 -0.2200 0.2447
H16 0.0721 -0.0930 -0.0283
H17 -0.0334 -0.2113 0.0496
H18 -0.2240 -0.0426 0.0437
H19 -0.2391 0.0696 -0.1634
H20 0.0623 0.0104 -0.2081
H21 -0.1741 0.0260 -0.4055
H22 0.0013 0.0020 -0.4482
H23 0.0571 0.2216 -0.3379
H24 -0.1186 0.2443 -0.2957

SMILES: C=CCOC/C=C\C1CC1


atom x y z
N1 -0.1096 -0.2264 -0.4061
C2 0.0134 -0.2484 -0.3296
C3 0.0357 -0.1506 -0.2184
C4 0.1399 -0.0668 -0.2135
C5 0.1675 0.0329 -0.1093
C6 0.2929 0.0940 -0.1055
C7 0.3228 0.1880 -0.0074
C8 0.2284 0.2223 0.0882
C9 0.1029 0.1621 0.0838
O10 0.0114 0.2058 0.1765
C11 -0.0878 0.1192 0.2173
C12 -0.2171 0.1690 0.2236
C13 -0.3193 0.0878 0.2714
C14 -0.2925 -0.0425 0.3118
C15 -0.1621 -0.0910 0.3051
C16 -0.0591 -0.0106 0.2582
C17 0.0716 0.0690 -0.0140
H18 -0.1904 -0.2416 -0.3471
H19 -0.1141 -0.1299 -0.4363
H20 0.0091 -0.3500 -0.2900
H21 0.0977 -0.2448 -0.3987
H22 -0.0396 -0.1489 -0.1401
H23 0.2142 -0.0729 -0.2925
H24 0.3673 0.0672 -0.1793
H25 0.4204 0.2343 -0.0051
H26 0.2492 0.2950 0.1653
H27 -0.2358 0.2705 0.1915
H28 -0.4200 0.1266 0.2766
H29 -0.3720 -0.1055 0.3488
H30 -0.1403 -0.1918 0.3375
H31 0.0424 -0.0473 0.2534
H32 -0.0273 0.0256 -0.0165

SMILES: NC/C=C/c1cccc(Oc2ccccc2)c1


atom x y z
N1 -0.2574 -0.2246 0.2622
C2 -0.2759 -0.1357 0.1907
C3 -0.2969 -0.0235 0.0995
C4 -0.1779 0.0057 0.0122
C5 -0.0626 -0.0608 0.0150
C6 0.0537 -0.0299 -0.0713
C7 0.0761 0.1064 -0.1293
C8 0.1631 0.0582 -0.0170
C9 0.3051 0.0227 -0.0439
F10 0.3218 -0.0298 -0.1661
F11 0.3510 -0.0670 0.0441
F12 0.3851 0.1298 -0.0358
H13 -0.3842 -0.0455 0.0378
H14 -0.3225 0.0644 0.1590
H15 -0.1918 0.0876 -0.0573
H16 -0.0505 -0.1439 0.0838
H17 0.0890 -0.1125 -0.1317
H18 0.1202 0.1120 -0.2276
H19 0.0061 0.1849 -0.1053
H20 0.1484 0.1016 0.0808

SMILES: N#CC/C=C/[C@H]1C[C@@H]1C(F)(F)F


atom x y z
C1 0.1065 -0.2388 0.1511
C2 0.1060 -0.0879 0.1559
O3 0.2054 -0.0256 0.1857
C4 -0.0261 -0.0195 0.1249
C5 -0.0278 0.1223 0.1750
C6 -0.0872 0.2225 0.1100
C7 -0.1580 0.2053 -0.0211
C8 -0.1817 0.0583 -0.0537
C9 -0.0573 -0.0262 -0.0262
C10 0.0606 0.0187 -0.1094
C11 0.0630 -0.0137 -0.2559
C12 0.1584 -0.0825 -0.1618
H13 0.0696 -0.2758 0.2469
H14 0.2079 -0.2748 0.1363
H15 0.0407 -0.2774 0.0735
H16 -0.1038 -0.0773 0.1768
H17 0.0236 0.1416 0.2681
H18 -0.0831 0.3222 0.1520
H19 -0.2531 0.2590 -0.0192
H20 -0.0988 0.2524 -0.1002
H21 -0.2640 0.0205 0.0076
H22 -0.2111 0.0472 -0.1582
H23 -0.0795 -0.1299 -0.0531
H24 0.1033 0.1139 -0.0805
H25 0.1027 0.0596 -0.3243
H26 -0.0189 -0.0726 -0.2948
H27 0.1398 -0.1867 -0.1400
H28 0.2627 -0.0549 -0.1654

SMILES: CC(=O)[C@H]1C=CCC[C@H]1C1CC1